Calculated electron affinities of radicals (isolated molecules, 298.15 K, ±0.03 eV):

radical	anion	electron affinity (eV)
[CH2]C(=O)c1ccc2ccc(C(=O)OC)nc2c1	[CH2-]C(=O)c1ccc2ccc(C(=O)OC)nc2c1	2.327